Conformers, computed (isolated molecules, atoms numbered as in the SMILES, hydrogens last, ±0.4 kJ/mol)

CCO[C@H]1c2conc2N[C@@]1(C)CC

conformer: shape | relative energy (kJ/mol)
- 1: C1-C2-O3-C4 179°; C2-O3-C4-C5 73°; N10-C11-C13-C14 179° | 0.0
- 2: C1-C2-O3-C4 178°; C2-O3-C4-C5 71°; N10-C11-C13-C14 -64° | 1.7
- 3: C1-C2-O3-C4 179°; C2-O3-C4-C5 72°; N10-C11-C13-C14 -60° | 4.4
- 4: C1-C2-O3-C4 -175°; C2-O3-C4-C5 160°; N10-C11-C13-C14 55° | 7.9
- 5: C1-C2-O3-C4 179°; C2-O3-C4-C5 71°; N10-C11-C13-C14 -165° | 8.9

CCO[C@H]1c2n[nH]cc2[C@H](OC[N+](=O)[O-])[C@]1(Br)NC(C)=O

- 1: C1-C2-O3-C4 179°; C2-O3-C4-C5 78°; C9-C10-O11-C12 132°; C10-O11-C12-N13 -80°; O11-C12-N13-O14 9°; hydrogen bond N18-H···O11 2.10 Å | 0.0
- 2: C1-C2-O3-C4 -82°; C2-O3-C4-C5 146°; C9-C10-O11-C12 156°; C10-O11-C12-N13 104°; O11-C12-N13-O14 14°; hydrogen bond N18-H···O14 2.12 Å | 2.5
- 3: C1-C2-O3-C4 -65°; C2-O3-C4-C5 177°; C9-C10-O11-C12 124°; C10-O11-C12-N13 -81°; O11-C12-N13-O14 -159° | 14.3

CCO[C@H]1c2n[nH]cc2[C@@H](OC[N+](=O)[O-])[C@]1(Br)NC(C)=O

- 1: C1-C2-O3-C4 -179°; C2-O3-C4-C5 75°; C9-C10-O11-C12 -127°; C10-O11-C12-N13 80°; O11-C12-N13-O14 -7° | 0.0
- 2: C1-C2-O3-C4 -171°; C2-O3-C4-C5 -11°; C9-C10-O11-C12 17°; C10-O11-C12-N13 -89°; O11-C12-N13-O14 -175° | 9.0
- 3: C1-C2-O3-C4 -78°; C2-O3-C4-C5 146°; C9-C10-O11-C12 -142°; C10-O11-C12-N13 -81°; O11-C12-N13-O14 -41° | 12.7
- 4: C1-C2-O3-C4 -70°; C2-O3-C4-C5 97°; C9-C10-O11-C12 -105°; C10-O11-C12-N13 73°; O11-C12-N13-O14 -91° | 13.9

CCO[C@H]1c2ncsc2[C@H]2[C@H]1CC[C@H]2N

- 1: C1-C2-O3-C4 178°; C2-O3-C4-C5 73°; C13-C14-N15-H30 -62° | 0.0
- 2: C1-C2-O3-C4 178°; C2-O3-C4-C5 73°; C13-C14-N15-H30 176° | 2.6

CCO[C@H]1c2ncsc2[C@H]2[C@@H]1CC[C@H]2N

- 1: C1-C2-O3-C4 -179°; C2-O3-C4-C5 76°; C13-C14-N15-H30 45° | 0.0
- 2: C1-C2-O3-C4 177°; C2-O3-C4-C5 78°; C13-C14-N15-H30 175° | 3.1
- 3: C1-C2-O3-C4 -171°; C2-O3-C4-C5 -47°; C13-C14-N15-H30 -178° | 7.0
- 4: C1-C2-O3-C4 178°; C2-O3-C4-C5 73°; C13-C14-N15-H30 -62° | 7.2
- 5: C1-C2-O3-C4 180°; C2-O3-C4-C5 77°; C13-C14-N15-H30 177° | 7.3

CCO[C@H]1c2ncsc2[C@@H]2[C@@H]1CC[C@H]2N

- 1: C1-C2-O3-C4 -180°; C2-O3-C4-C5 79°; C13-C14-N15-H30 -175° | 0.0
- 2: C1-C2-O3-C4 178°; C2-O3-C4-C5 78°; C13-C14-N15-H30 63° | 0.5
- 3: C1-C2-O3-C4 82°; C2-O3-C4-C5 80°; C13-C14-N15-H30 -175° | 5.3
- 4: C1-C2-O3-C4 83°; C2-O3-C4-C5 80°; C13-C14-N15-H30 -179° | 5.8